Conformers, calculated (isolated molecules, atoms numbered as in the SMILES, hydrogens last, ±0.4 kJ/mol)

**C[S@](=O)C/C(=N/O)[C@@H]1CO1**

conformer,shape,energy above the lowest (kJ/mol)
1,C1-S2-C4-C5 178°; S2-C4-C5-N6 77°; C5-N6-O7-H16 -179°; C4-C5-C8-C9 47°,0.00
2,C1-S2-C4-C5 -75°; S2-C4-C5-N6 101°; C5-N6-O7-H16 -176°; C4-C5-C8-C9 66°,4.25
3,C1-S2-C4-C5 75°; S2-C4-C5-N6 -97°; C5-N6-O7-H16 179°; C4-C5-C8-C9 100°,6.03
4,C1-S2-C4-C5 -176°; S2-C4-C5-N6 -105°; C5-N6-O7-H16 -177°; C4-C5-C8-C9 68°,9.24
5,C1-S2-C4-C5 66°; S2-C4-C5-N6 -101°; C5-N6-O7-H16 1°; C4-C5-C8-C9 -109°; hydrogen bond O7-H···O10 1.76 Å,10.97

**C[S@](=O)C/C(=N\O)[C@H]1CO1**

conformer,shape,energy above the lowest (kJ/mol)
1,C1-S2-C4-C5 48°; S2-C4-C5-N6 -95°; C5-N6-O7-H16 -176°; C4-C5-C8-C9 -31°,0.00
2,C1-S2-C4-C5 172°; S2-C4-C5-N6 90°; C5-N6-O7-H16 180°; C4-C5-C8-C9 -145°,13.11
3,C1-S2-C4-C5 -76°; S2-C4-C5-N6 -76°; C5-N6-O7-H16 -179°; C4-C5-C8-C9 -157°,15.22
4,C1-S2-C4-C5 -74°; S2-C4-C5-N6 104°; C5-N6-O7-H16 176°; C4-C5-C8-C9 -145°,16.53